Electron affinities of radicals, computed (gas phase, 298.15 K, machine-learned potential, ±1.8 kJ/mol)

radical: anion | electron affinity (kJ/mol)
CN=C(C)C[O]: CN=C(C)C[O-] | 209